**Calculated acidities (gas phase, 298.15 K, machine-learned potential, ±0.5 kcal/mol)**

C#CCNC(=O)NCSC:

{"ion_formed": "C#CC[N-]C(=O)NCSC", "atom": "N", "deprotonation_enthalpy_kcal_per_mol": 348.8}
{"ion_formed": "C#CCNC(=O)[N-]CSC", "atom": "N", "deprotonation_enthalpy_kcal_per_mol": 350.3}
{"ion_formed": "[C-]#CCNC(=O)NCSC", "atom": "C", "deprotonation_enthalpy_kcal_per_mol": 363.2}

CC(=O)C(C)CCO:

{"ion_formed": "[CH2-]C(=O)C(C)CCO", "atom": "C", "deprotonation_enthalpy_kcal_per_mol": 355.2}
{"ion_formed": "CC(=O)[C-](C)CCO", "atom": "C", "deprotonation_enthalpy_kcal_per_mol": 357.2}

N#CCC(=O)C=CCF:

{"ion_formed": "N#C[CH-]C(=O)C=CCF", "atom": "C", "deprotonation_enthalpy_kcal_per_mol": 329.4}

CC(=O)SCc1ccc(C)cc1:

{"ion_formed": "[CH2-]C(=O)SCc1ccc(C)cc1", "atom": "C", "deprotonation_enthalpy_kcal_per_mol": 358.1}

Fc1cc(Cl)n[nH]1:

{"ion_formed": "Fc1cc(Cl)n[n-]1", "atom": "N", "deprotonation_enthalpy_kcal_per_mol": 334.8}

CC(=NO)c1ccc(C(F)(F)F)cc1:

{"ion_formed": "CC(=N[O-])c1ccc(C(F)(F)F)cc1", "atom": "O", "deprotonation_enthalpy_kcal_per_mol": 345.4}

Sc1cc(Br)[nH]n1:

{"ion_formed": "Sc1cc(Br)[n-]n1", "atom": "N", "deprotonation_enthalpy_kcal_per_mol": 336.6}
{"ion_formed": "[S-]c1cc(Br)[nH]n1", "atom": "S", "deprotonation_enthalpy_kcal_per_mol": 338.8}

Nc1ccc(CC(=O)SCc2ccco2)cc1:

{"ion_formed": "Nc1ccc([CH-]C(=O)SCc2ccco2)cc1", "atom": "C", "deprotonation_enthalpy_kcal_per_mol": 345.6}
{"ion_formed": "[NH-]c1ccc(CC(=O)SCc2ccco2)cc1", "atom": "N", "deprotonation_enthalpy_kcal_per_mol": 359.0}

O=[N+]([O-])c1ncc2c(c1CCO)CNC(Cl)C2:

{"ion_formed": "O=[N+]([O-])c1ncc2c(c1CC[O-])CNC(Cl)C2", "atom": "O", "deprotonation_enthalpy_kcal_per_mol": 351.2}

CC(=O)OCC=NO:

{"ion_formed": "CC(=O)OCC=N[O-]", "atom": "O", "deprotonation_enthalpy_kcal_per_mol": 354.3}
{"ion_formed": "[CH2-]C(=O)OCC=NO", "atom": "C", "deprotonation_enthalpy_kcal_per_mol": 366.4}